# Conformers (computed, gas phase, atoms numbered as in the SMILES, hydrogens last, ±0.1 kcal/mol)

## C=C(CC[Si@](C)(CC=O)[C@H]1OC[C@@H]1SC)C(C)(C)C

conformer: shape, ΔE (kcal/mol)
1: C1-C2-C3-C4 -21°; C2-C3-C4-Si5 -71°; C3-C4-Si5-C6 -41°; C4-Si5-C7-C8 -75°; Si5-C7-C8-O9 -108°, 0.00
2: C1-C2-C3-C4 -10°; C2-C3-C4-Si5 -177°; C3-C4-Si5-C6 62°; C4-Si5-C7-C8 -71°; Si5-C7-C8-O9 -107°, 0.73
3: C1-C2-C3-C4 -19°; C2-C3-C4-Si5 -74°; C3-C4-Si5-C6 -151°; C4-Si5-C7-C8 68°; Si5-C7-C8-O9 -85°, 0.80
4: C1-C2-C3-C4 -93°; C2-C3-C4-Si5 68°; C3-C4-Si5-C6 168°; C4-Si5-C7-C8 169°; Si5-C7-C8-O9 -93°, 1.00
5: C1-C2-C3-C4 -80°; C2-C3-C4-Si5 -179°; C3-C4-Si5-C6 56°; C4-Si5-C7-C8 160°; Si5-C7-C8-O9 90°, 1.53

## C=C(CC[Si@](C)(CC=O)[C@@H]1OC[C@@H]1SC)C(C)(C)C

1: C1-C2-C3-C4 -79°; C2-C3-C4-Si5 -173°; C3-C4-Si5-C6 -51°; C4-Si5-C7-C8 -61°; Si5-C7-C8-O9 -88°, 0.00
2: C1-C2-C3-C4 -24°; C2-C3-C4-Si5 -69°; C3-C4-Si5-C6 -47°; C4-Si5-C7-C8 78°; Si5-C7-C8-O9 -88°, 1.10
3: C1-C2-C3-C4 -9°; C2-C3-C4-Si5 -176°; C3-C4-Si5-C6 -58°; C4-Si5-C7-C8 51°; Si5-C7-C8-O9 89°, 2.12
4: C1-C2-C3-C4 -10°; C2-C3-C4-Si5 -178°; C3-C4-Si5-C6 -77°; C4-Si5-C7-C8 69°; Si5-C7-C8-O9 -90°, 2.46
5: C1-C2-C3-C4 -79°; C2-C3-C4-Si5 -180°; C3-C4-Si5-C6 -180°; C4-Si5-C7-C8 68°; Si5-C7-C8-O9 -88°, 2.66

## NCC#CCC(F)(F)F

1: H10-N1-C2-C3 -57°; C4-C5-C6-F7 60°, 0.00
2: H10-N1-C2-C3 -177°; C4-C5-C6-F7 -179°, 1.31